## Tautomers (computed, gas phase, 298.15 K, ±0.03 eV)

tautomer A                           tautomer B                           ΔH (A to B) (eV)  ΔG (A to B) (eV)
CC(C)(C)c1cccc(C(=O)NCS(C)(=O)=O)c1  CC(C)(C)c1cccc(C(O)=NCS(C)(=O)=O)c1  0.458             0.485